Reaction energies (computed, gas phase, 298.15 K, from a machine-learned potential, ±0.03 eV)

reaction	heat of reaction (eV)	ΔG (eV)	log10 K
C=O + CC1CC(N(C)C)CCC1=O = CN(C)C1CCC(=O)C(C=O)C1 + C	-0.396	-0.349	5.9
CN(C)C1CCC(=O)C(C=NO)C1 + O = CN(C)C1CCC(=O)C(C=O)C1 + NO	0.539	0.476	-8.1
CN(C)C1CCC(O)(O)C(C=O)C1 = CN(C)C1CCC(=O)C(C=O)C1 + O	0.354	-0.169	2.9
CN(CCl)C1CCC(=O)C(C=O)C1 + Cl = CN(C)C1CCC(=O)C(C=O)C1 + ClCl	1.417	1.404	-23.7
CN(C)C1CCC(=O)C(C(=O)O)C1 + O = CN(C)C1CCC(=O)C(C=O)C1 + OO	3.862	3.767	-63.7
CN(C)C1CC(C=O)C(=O)CC1Cl + Cl = CN(C)C1CCC(=O)C(C=O)C1 + ClCl	1.238	1.218	-20.6
CN=C1CCC(N(C)C)CC1C=O + O = CN(C)C1CCC(=O)C(C=O)C1 + CN	0.035	-0.010	0.2
CN(C)C1CCC(O)(C#N)C(C=O)C1 = CN(C)C1CCC(=O)C(C=O)C1 + C#N	0.589	0.077	-1.3
CN(C)C1CCC(O)C(CO)C1 = CN(C)C1CCC(=O)C(CO)C1 + [H][H]	0.574	0.205	-3.5
CN(C)C1CCC(O)(C#N)C(CO)C1 = CN(C)C1CCC(=O)C(CO)C1 + C#N	0.554	0.067	-1.1
CC1CC(N(C)C)CCC1=O + CO = CN(C)C1CCC(=O)C(CO)C1 + C	-0.335	-0.224	3.8
CN=C1CCC(N(C)C)CC1CO + O = CN(C)C1CCC(=O)C(CO)C1 + CN	0.031	-0.028	0.5
CN(CCl)C1CCC(=O)C(CO)C1 + Cl = CN(C)C1CCC(=O)C(CO)C1 + ClCl	1.415	1.409	-23.8
CN(C)C1CCC(=NO)C(CO)C1 + O = CN(C)C1CCC(=O)C(CO)C1 + NO	0.415	0.356	-6.0
CN(C)C1CCC(=O)C(C=O)C1 + [H][H] = CN(C)C1CCC(=O)C(CO)C1	-0.877	-0.472	8.0
CN(C)C1CCC(=O)C(CO)C1Cl + Cl = CN(C)C1CCC(=O)C(CO)C1 + ClCl	1.220	1.195	-20.2
CN(C)C1C=CC(=O)CC1 + Cl = CN(C)C1CCC(=O)C(Cl)C1	-0.418	0.058	-1.0
CN(C)C1CCC(=NO)C(Cl)C1 + O = CN(C)C1CCC(=O)C(Cl)C1 + NO	0.512	0.448	-7.6
CN(C)C1CCC(O)C(Cl)C1 = CN(C)C1CCC(=O)C(Cl)C1 + [H][H]	0.843	0.458	-7.7
CN(C)C1CCC(=O)C(Cl)C1Cl + Cl = CN(C)C1CCC(=O)C(Cl)C1 + ClCl	1.196	1.171	-19.8
CN(C)C1CCC(O)(C#N)C(Cl)C1 = CN(C)C1CCC(=O)C(Cl)C1 + C#N	0.657	0.160	-2.7
CN=C1CCC(N(C)C)CC1Cl + O = CN(C)C1CCC(=O)C(Cl)C1 + CN	0.037	-0.009	0.2
COC1(O)CCC(N(C)C)CC1Cl = CN(C)C1CCC(=O)C(Cl)C1 + CO	0.552	-0.023	0.4
CN(C)C1CCC(=O)C(Cl)(Cl)C1 + Cl = CN(C)C1CCC(=O)C(Cl)C1 + ClCl	1.118	1.091	-18.4